# Conformers (calculated, isolated molecules, atoms numbered as in the SMILES, hydrogens last, ±0.1 kcal/mol)

## C=CCC/N=C\[Si](C)(C)C

conformer: shape, ΔE (kcal/mol)
1: C1-C2-C3-C4 117°; C2-C3-C4-N5 177°; C3-C4-N5-C6 108°; N5-C6-Si7-C8 69°, 0.00
2: C1-C2-C3-C4 -118°; C2-C3-C4-N5 -66°; C3-C4-N5-C6 128°; N5-C6-Si7-C8 57°, 0.05
3: C1-C2-C3-C4 -117°; C2-C3-C4-N5 179°; C3-C4-N5-C6 109°; N5-C6-Si7-C8 69°, 0.47
4: C1-C2-C3-C4 111°; C2-C3-C4-N5 -70°; C3-C4-N5-C6 125°; N5-C6-Si7-C8 180°, 0.52
5: C1-C2-C3-C4 123°; C2-C3-C4-N5 62°; C3-C4-N5-C6 116°; N5-C6-Si7-C8 66°, 0.83

## C#C[C@@H]1CC(=O)N(C#N)C1

1: differs in other angles, 0.00
2: differs in other angles, 0.55

## O=S(=O)(c1ccc2ccccc2c1)c1cc2nccnc2nn1

1: O1-S2-C4-C5 167°; O1-S2-C14-C15 -8°, 0.00
2: O1-S2-C4-C5 31°; O1-S2-C14-C15 123°, 0.02
3: O1-S2-C4-C5 -20°; O1-S2-C14-C15 -7°, 0.04
4: O1-S2-C4-C5 29°; O1-S2-C14-C15 9°, 0.08